Isomers (calculated, isolated molecules, 298.15 K)

**C8H10N2O3 (±2 kJ/mol)**

{"isomer": "COC(=O)c1ccc(NC(C)=O)[nH]1", "delta_h_relative_to_the_lowest_isomer_listed_kj_per_mol": 0}
{"isomer": "NCc1cccc(OC[N+](=O)[O-])c1", "delta_h_relative_to_the_lowest_isomer_listed_kj_per_mol": 377}
{"isomer": "CN(C)c1cccnc1C(=O)OO", "delta_h_relative_to_the_lowest_isomer_listed_kj_per_mol": 356}
{"isomer": "CN(C)c1ccc(O[N+](=O)[O-])cc1", "delta_h_relative_to_the_lowest_isomer_listed_kj_per_mol": 493}
{"isomer": "CC(=O)Nc1ccc(OC(C)=O)[nH]1", "delta_h_relative_to_the_lowest_isomer_listed_kj_per_mol": 28}
{"isomer": "COCc1nccc(OC(C)=O)n1", "delta_h_relative_to_the_lowest_isomer_listed_kj_per_mol": 114}
{"isomer": "COCc1nccc(C(=O)OC)n1", "delta_h_relative_to_the_lowest_isomer_listed_kj_per_mol": 144}
{"isomer": "CC(=O)Oc1ccnc(CCO)n1", "delta_h_relative_to_the_lowest_isomer_listed_kj_per_mol": 50}

**C14H24FNS2 (±1.2 kJ/mol)**

{"isomer": "F[C@@H]1CCC[C@@H](S[C@]23CCC[C@H]2SCNC3)CC1", "delta_h_relative_to_the_lowest_isomer_listed_kj_per_mol": 0}
{"isomer": "F[C@@H]1CCC[C@@H](S[C@@]23CCC[C@H]2SCNC3)CC1", "delta_h_relative_to_the_lowest_isomer_listed_kj_per_mol": 0}
{"isomer": "F[C@@H]1CCC[C@H](S[C@@]23CCC[C@@H]2SCNC3)CC1", "delta_h_relative_to_the_lowest_isomer_listed_kj_per_mol": 14}
{"isomer": "F[C@@H]1CCC[C@@H](S[C@@]23CCC[C@@H]2SCNC3)CC1", "delta_h_relative_to_the_lowest_isomer_listed_kj_per_mol": 15}

**C11H12O (±0.9 kJ/mol)**

{"isomer": "C#CC[C@@H](C=C)O/C=C\\C#CC", "delta_h_relative_to_the_lowest_isomer_listed_kj_per_mol": 0}
{"isomer": "C#CC[C@@H](C=C)O/C=C/C#CC", "delta_h_relative_to_the_lowest_isomer_listed_kj_per_mol": 0}

**C7H13FO3S (±2 kJ/mol)**

{"isomer": "CC(=O)CC[C@@H](F)CS(C)(=O)=O", "delta_h_relative_to_the_lowest_isomer_listed_kj_per_mol": 0}
{"isomer": "C[C@@H](C[S@](C)=O)OC(=O)CCF", "delta_h_relative_to_the_lowest_isomer_listed_kj_per_mol": 29}
{"isomer": "C[C@@H](CCF)OC(=O)C[S@@](C)=O", "delta_h_relative_to_the_lowest_isomer_listed_kj_per_mol": 25}

**C13H12O4 (±3 kJ/mol)**

{"isomer": "COc1ccc(-c2ccc(CC(=O)O)o2)cc1", "delta_h_relative_to_the_lowest_isomer_listed_kj_per_mol": 0}
{"isomer": "CC(=O)Oc1cc(-c2ccccc2)c(CO)o1", "delta_h_relative_to_the_lowest_isomer_listed_kj_per_mol": 20}
{"isomer": "COc1cc(Cc2ccccc2)c(C(=O)O)o1", "delta_h_relative_to_the_lowest_isomer_listed_kj_per_mol": 9}
{"isomer": "C=C/C=C(\\C(=O)O)C(=O)c1ccc(OC)cc1", "delta_h_relative_to_the_lowest_isomer_listed_kj_per_mol": 52}
{"isomer": "C=C/C=C(\\Oc1ccccc1)C(=O)C(=O)OC", "delta_h_relative_to_the_lowest_isomer_listed_kj_per_mol": 131}
{"isomer": "C=C/C=C(\\Oc1ccccc1)C(=O)OC(C)=O", "delta_h_relative_to_the_lowest_isomer_listed_kj_per_mol": 59}

**C12H15FN2O (±3 kJ/mol)**

{"isomer": "C=C(C)CNC(=O)[C@@H](N)c1ccc(F)cc1", "delta_h_relative_to_the_lowest_isomer_listed_kj_per_mol": 0}
{"isomer": "C=CCCNC(=O)[C@@H](N)c1ccc(F)cc1", "delta_h_relative_to_the_lowest_isomer_listed_kj_per_mol": 15}
{"isomer": "N[C@@H](C(=O)NCc1ccc(F)cc1)C1CC1", "delta_h_relative_to_the_lowest_isomer_listed_kj_per_mol": 38}
{"isomer": "CC(=O)NCN(C)/C=C/c1ccc(F)cc1", "delta_h_relative_to_the_lowest_isomer_listed_kj_per_mol": 19}
{"isomer": "CN(C)/C(=N/O)[C@@H]1CCc2cccc(F)c21", "delta_h_relative_to_the_lowest_isomer_listed_kj_per_mol": 167}

**C6H9FO2 (±1.7 kJ/mol)**

{"isomer": "C=CC[C@@H](CF)C(=O)O", "delta_h_relative_to_the_lowest_isomer_listed_kj_per_mol": 0}
{"isomer": "COCC(=O)/C=C/CF", "delta_h_relative_to_the_lowest_isomer_listed_kj_per_mol": 130}
{"isomer": "CCC(=O)C(=O)CCF", "delta_h_relative_to_the_lowest_isomer_listed_kj_per_mol": 22}
{"isomer": "CC(=O)[C@@H]1C[C@H](F)CO1", "delta_h_relative_to_the_lowest_isomer_listed_kj_per_mol": 28}

**C9H9BF3NO3 (±1.1 kJ/mol)**

{"isomer": "O/N=C(\\Cc1ccc(C(F)(F)F)cc1)B(O)O", "delta_h_relative_to_the_lowest_isomer_listed_kj_per_mol": 0}
{"isomer": "O/N=C(/Cc1ccc(C(F)(F)F)cc1)B(O)O", "delta_h_relative_to_the_lowest_isomer_listed_kj_per_mol": 4}